One bond to hydrogen stretched or pressed: calculated positions (Å) and forces (eV/Å, ±0.009); atoms in the order of the SMILES, hydrogens last

molecule	bond	relaxed length (Å)	length (Å)	force on H, away from its neighbour (eV/Å)	energy above the relaxed shape (eV)
CCC/C=C\O[N+](=O)[O-]	C2–H14	1.091	0.959	6.395	0.371
NCC(=O)/C=C/O	N1–H9	1.012	0.931	4.591	0.170
SCOCBr	C4–H9	1.086	1.412	-4.488	0.994

# CCC/C=C\O[N+](=O)[O-]

{"atoms": ["C", "C", "C", "C", "C", "O", "N", "O", "O", "H", "H", "H", "H", "H", "H", "H", "H", "H"],
 "positions": [[1.919, -0.573, -0.712], [1.901, 0.513, 0.354], [0.528, 0.665, 1.018], [-0.512, 1.17, 0.071], [-1.494, 0.456, -0.467], [-1.545, -0.914, -0.221], [-2.871, -1.411, -0.048], [-2.891, -2.596, 0.102], [-3.769, -0.612, -0.075], [1.646, -1.537, -0.282], [2.906, -0.668, -1.159], [1.208, -0.355, -1.507], [2.2, 1.47, -0.082], [2.546, 0.309, 1.034], [0.219, -0.296, 1.428], [0.607, 1.366, 1.85], [-0.453, 2.204, -0.246], [-2.237, 0.832, -1.151]],
 "forces": [[-0.073, 0.036, -0.058], [-4.077, 1.333, -4.349], [-0.053, 0.028, -0.063], [-0.011, 0.033, 0.025], [-0.037, 0.001, -0.024], [-0.004, -0.013, -0.005], [-0.009, 0.042, 0.01], [-0.003, -0.015, 0.002], [0.018, -0.022, -0.006], [0.003, -0.006, 0.004], [0.006, 0.0, -0.001], [0.01, -0.018, -0.016], [-0.08, 0.017, -0.075], [4.282, -1.385, 4.543], [-0.001, -0.009, -0.002], [0.006, 0.003, 0.001], [0.002, -0.019, 0.005], [0.02, -0.007, 0.007]]}

# NCC(=O)/C=C/O

{"atoms": ["N", "C", "C", "O", "C", "C", "O", "H", "H", "H", "H", "H", "H", "H"],
 "positions": [[-1.997, -1.908, -0.01], [-0.66, -1.402, 0.202], [-0.444, 0.066, -0.13], [-1.354, 0.76, -0.545], [0.921, 0.573, 0.088], [1.205, 1.855, -0.181], [2.395, 2.459, -0.034], [-2.257, -1.763, -0.977], [-2.599, -1.392, 0.478], [-0.37, -1.553, 1.245], [0.052, -1.985, -0.39], [1.679, -0.104, 0.463], [0.443, 2.523, -0.555], [3.037, 1.826, 0.3]],
 "forces": [[2.877, -2.283, -2.417], [0.066, -0.111, -0.069], [-0.019, 0.008, 0.008], [0.001, -0.011, -0.004], [0.015, 0.023, -0.013], [-0.024, -0.042, 0.019], [0.019, 0.007, -0.002], [0.065, -0.078, -0.047], [-2.983, 2.444, 2.494], [-0.003, 0.002, 0.003], [-0.005, 0.028, 0.035], [-0.005, 0.003, -0.001], [-0.002, 0.009, -0.006], [-0.005, 0.001, -0.001]]}

# SCOCBr

{"atoms": ["S", "C", "O", "C", "Br", "H", "H", "H", "H", "H"],
 "positions": [[1.738, -0.556, 0.849], [0.765, 0.709, -0.002], [-0.242, 0.211, -0.86], [-1.239, -0.498, -0.238], [-2.385, 0.639, 0.902], [2.387, -0.985, -0.239], [1.41, 1.314, -0.628], [0.326, 1.324, 0.784], [-0.75, -1.495, 0.634], [-1.897, -0.893, -1.001]],
 "forces": [[0.053, 0.038, -0.023], [0.094, 0.032, 0.071], [-0.243, -0.434, 0.336], [1.394, -2.458, 2.417], [0.113, -0.09, -0.049], [0.003, 0.006, 0.005], [0.001, -0.001, -0.005], [-0.009, -0.011, -0.003], [-1.492, 3.113, -2.871], [0.085, -0.197, 0.119]]}